Geometry and vibrations of CC(=O)/C=C/C=C\[S@@](C)=O, C7H10O2S, calculated (gas phase, Å, at the energy minimum)

20
CC(=O)/C=C/C=C\[S@@](C)=O C7H10O2S
C 0.824 2.664 1.615
C 2.068 1.871 1.306
O 3.153 2.185 1.762
C 1.963 0.688 0.427
C 0.811 0.256 -0.113
C 0.774 -0.914 -0.971
C -0.305 -1.476 -1.540
S -1.977 -0.894 -1.490
C -2.656 -2.383 -0.740
O -2.125 0.187 -0.489
H 0.081 2.035 2.104
H 0.374 3.042 0.697
H 1.090 3.493 2.263
H 2.899 0.173 0.244
H -0.123 0.764 0.079
H 1.731 -1.385 -1.174
H -0.197 -2.338 -2.188
H -2.465 -3.238 -1.386
H -3.726 -2.216 -0.644
H -2.198 -2.514 0.238

Frequencies (harmonic, cm-1): 35, 45, 78, 127, 143, 184, 202, 226, 244, 303, 324, 334, 465, 508, 531, 577, 633, 687, 718, 737, 838, 880, 953, 976, 979, 1008, 1034, 1049, 1087, 1126, 1220, 1280, 1295, 1324, 1331, 1392, 1401, 1454, 1472, 1477, 1487, 1614, 1677, 1729, 3047, 3050, 3121, 3141, 3156, 3162, 3166, 3166, 3166, 3220
Zero-point energy: 410.2 kJ/mol
Entropy at 298.15 K (vibrations below 60 cm^-1 counted as 60): 449.8 J/(mol K)
Rotational constants (GHz): 2.785, 0.467, 0.420